# Interaction energies of [SiH3]C1=CCCC1 and O=c1cc[nH]c(=O)[nH]1, Si···N (calculated, gas phase, molecules kept rigid in the shapes that they have in contact, zero with the same shapes far apart, ±0.1 kcal/mol)

{"distance_angstrom": 3.15, "interaction_energy_kcal_per_mol": -3.6}
{"distance_angstrom": 3.35, "interaction_energy_kcal_per_mol": -6.4}
{"distance_angstrom": 3.55, "interaction_energy_kcal_per_mol": -7.0}
{"distance_angstrom": 3.75, "interaction_energy_kcal_per_mol": -6.6}
{"distance_angstrom": 3.95, "interaction_energy_kcal_per_mol": -5.9}
{"distance_angstrom": 4.25, "interaction_energy_kcal_per_mol": -4.6}
{"distance_angstrom": 4.55, "interaction_energy_kcal_per_mol": -3.5}
{"distance_angstrom": 5.05, "interaction_energy_kcal_per_mol": -2.2}
{"distance_angstrom": 5.55, "interaction_energy_kcal_per_mol": -1.4}
{"distance_angstrom": 6.55, "interaction_energy_kcal_per_mol": -0.6}
{"distance_angstrom": 7.55, "interaction_energy_kcal_per_mol": -0.3}
{"distance_angstrom": 9.55, "interaction_energy_kcal_per_mol": -0.1}